**Computed effects of one substituent (gas phase, 298.15 K, from a machine-learned potential, ±0.5 kcal/mol)**

**Bond dissociation enthalpy**

substituent: molecule; product; bond dissociation enthalpy (kcal/mol)
- 4-pyridyl: CC(=O)OCN(C=O)Cc1ccncc1; CC(=O)OC[N]C=O + [CH2]c1ccncc1; 86.3
- mercapto: CC(=O)OCN(C=O)CS; CC(=O)OC[N]C=O + [CH2]S; 91.1
- H: CC(=O)OCN(C)C=O; CC(=O)OC[N]C=O + [CH3]; 95.2
- chloromethyl: CC(=O)OCN(C=O)CCCl; CC(=O)OC[N]C=O + [CH2]CCl; 95.8
- cyclobutyl: CC(=O)OCN(C=O)CC1CCC1; CC(=O)OC[N]C=O + [CH2]C1CCC1; 96.2
- hydroxymethyl: CC(=O)OCN(C=O)CCO; CC(=O)OC[N]C=O + [CH2]CO; 97.2

substituent: molecule; product; bond dissociation enthalpy (kcal/mol)
- dimethylamino: CN(C)c1ccc2cc(CN)oc2c1; CN(C)c1ccc2[c]c(CN)oc2c1 + [H]; 119.8
- amino: NCc1cc2ccc(N)cc2o1; NCc1[c]c2ccc(N)cc2o1 + [H]; 119.8
- hydroxy: NCc1cc2ccc(O)cc2o1; NCc1[c]c2ccc(O)cc2o1 + [H]; 120.0
- phenyl: NCc1cc2ccc(-c3ccccc3)cc2o1; NCc1[c]c2ccc(-c3ccccc3)cc2o1 + [H]; 120.0
- H: NCc1cc2ccccc2o1; NCc1[c]c2ccccc2o1 + [H]; 120.0
- hydroxymethyl: NCc1cc2ccc(CO)cc2o1; NCc1[c]c2ccc(CO)cc2o1 + [H]; 120.1
- acetoxy: CC(=O)Oc1ccc2cc(CN)oc2c1; CC(=O)Oc1ccc2[c]c(CN)oc2c1 + [H]; 120.1
- fluoro: NCc1cc2ccc(F)cc2o1; NCc1[c]c2ccc(F)cc2o1 + [H]; 120.2
- chloro: NCc1cc2ccc(Cl)cc2o1; NCc1[c]c2ccc(Cl)cc2o1 + [H]; 120.2
- bromo: NCc1cc2ccc(Br)cc2o1; NCc1[c]c2ccc(Br)cc2o1 + [H]; 120.3
- trifluoromethyl: NCc1cc2ccc(C(F)(F)F)cc2o1; NCc1[c]c2ccc(C(F)(F)F)cc2o1 + [H]; 120.4
- methylsulfonyl: CS(=O)(=O)c1ccc2cc(CN)oc2c1; CS(=O)(=O)c1ccc2[c]c(CN)oc2c1 + [H]; 120.5

**Proton affinity**

substituent: molecule; product; proton affinity (kcal/mol)
- carboxy: COCCO[SiH2]C(=O)O; COCC[OH+][SiH2]C(=O)O; 197.5
- hydroxy: COCCO[SiH2]O; COCC[OH+][SiH2]O; 197.8
- H: COCCO[SiH3]; COCC[OH+][SiH3]; 198.4
- oxiranyl: COCCO[SiH2]C1CO1; COCC[OH+][SiH2]C1CO1; 203.8
- isopropyl: COCCO[SiH2]C(C)C; COCC[OH+][SiH2]C(C)C; 204.4
- propynyl: CC#C[SiH2]OCCOC; CC#C[SiH2][OH+]CCOC; 204.7
- allyl: C=CC[SiH2]OCCOC; C=CC[SiH2][OH+]CCOC; 205.4
- dimethylamino: COCCO[SiH2]N(C)C; COCC[OH+][SiH2]N(C)C; 207.5